Relaxed molecules: calculated positions (Å); atoms in no particular order

Positions:
H1 1.434 -2.027 -0.358
C2 0.109 -0.649 0.536
N3 -0.153 0.935 -1.825
H4 -0.276 -0.058 -1.866
H5 -1.788 0.338 0.689
H6 -0.147 -2.729 0.294
C7 0.481 -1.865 0.130
C8 0.970 0.559 0.295
H9 1.957 0.257 -0.059
C10 0.395 1.526 -0.732
C11 -1.192 -0.394 1.236
H12 -0.567 1.522 -2.526
H13 1.102 1.136 1.209
O14 0.459 2.732 -0.600
H15 -1.010 0.026 2.227
H16 -1.773 -1.307 1.345

Bonds of each atom but hydrogen, with their lengths:
C2: C7 1.335, C8 1.503, C11 1.499
N3: H4 1.001, C10 1.358, H12 1.004
C7: H1 1.083, C2 1.335, H6 1.081
C8: C2 1.503, H9 1.091, C10 1.523, H13 1.089
C10: N3 1.358, C8 1.523, O14 1.215
C11: C2 1.499, H5 1.091, H15 1.092, H16 1.088
O14: C10 1.215

Double bonds: C2=C7, C10=O14

SMILES: C=C(C)CC(N)=O

Atoms in the order of the SMILES: C7, C2, C11, C8, C10, N3, O14

Positions:
C1 0.386 -0.286 -0.260
O2 0.369 1.874 0.769
C3 0.897 1.118 -0.005
C4 -0.953 -0.530 0.387
F5 -1.291 -1.860 0.255
Cl6 0.308 -0.499 -2.029
H7 -0.891 -0.289 1.446
H8 1.786 1.403 -0.588
H9 -1.727 0.076 -0.079
H10 1.116 -1.009 0.103

Bonds of each atom but hydrogen, with their lengths:
C1: C3 1.516, C4 1.507, Cl6 1.783, H10 1.090
O2: C3 1.204
C3: C1 1.516, O2 1.204, H8 1.101
C4: C1 1.507, F5 1.379, H7 1.088, H9 1.088
F5: C4 1.379
Cl6: C1 1.783

Double bond: O2=C3

SMILES: O=C[C@H](Cl)CF

Atoms in the order of the SMILES: O2, C3, C1, Cl6, C4, F5

Positions:
H1 -3.198 1.445 2.542
C2 -1.736 0.215 1.618
H3 -1.661 1.326 3.425
C4 0.947 0.765 -1.162
H5 0.119 -3.955 2.207
H6 -0.983 -3.376 0.838
C7 1.291 -0.375 -0.194
H8 1.712 -1.222 -0.743
H9 2.179 2.579 -2.849
O10 -0.419 0.243 1.327
H11 2.052 -0.046 0.519
C12 -0.170 -3.172 1.521
C13 0.086 -0.887 0.576
O14 -2.486 -0.655 1.262
H15 -1.493 1.851 -1.878
C16 -2.120 1.410 2.441
C17 0.441 -1.989 1.521
H18 0.195 -0.543 -2.769
H19 3.507 1.782 -1.001
H20 -1.748 2.320 1.979
H21 1.240 -1.779 2.224
H22 -1.884 0.625 -3.204
H23 -0.697 -1.215 -0.105
C24 -0.057 0.342 -2.189
H25 0.530 1.596 -0.586
C26 -1.206 0.971 -2.439
H27 3.062 0.340 -2.869
Si28 2.497 1.406 -2.014

Bonds of each atom but hydrogen, with their lengths:
C2: O10 1.349, O14 1.203, C16 1.501
C4: C7 1.535, C24 1.497, H25 1.094, Si28 1.881
C7: C4 1.535, H8 1.094, H11 1.093, C13 1.519
O10: C2 1.349, C13 1.448
C12: H5 1.080, H6 1.081, C17 1.331
C13: C7 1.519, O10 1.448, C17 1.494, H23 1.088
O14: C2 1.203
C16: H1 1.083, C2 1.501, H3 1.089, H20 1.086
C17: C12 1.331, C13 1.494, H21 1.085
C24: C4 1.497, H18 1.088, C26 1.334
C26: H15 1.082, H22 1.079, C24 1.334
Si28: C4 1.881, H9 1.475, H19 1.479, H27 1.479

Double bonds: C2=O14, C12=C17, C24=C26

SMILES: C=C[C@H]([SiH3])C[C@@H](C=C)OC(C)=O

Atoms in the order of the SMILES: C26, C24, C4, Si28, C7, C13, C17, C12, O10, C2, C16, O14

Positions:
C1 -1.597 -1.769 0.759
C2 -0.478 -1.566 1.707
C3 -0.637 -1.434 -2.650
C4 0.785 3.058 0.161
O5 -0.693 -1.732 2.893
C6 1.337 2.142 -0.722
H7 1.566 -1.254 2.063
Cl8 0.747 4.736 -0.262
F9 -1.202 -2.509 -3.193
C10 0.881 -1.101 1.229
H11 1.789 0.080 -1.062
F12 0.548 -1.252 -3.194
H13 -2.548 -1.965 1.234
C14 0.265 2.650 1.383
H15 -2.496 -1.939 -1.148
C16 1.360 0.796 -0.376
H17 -0.105 0.979 2.666
F18 -1.411 -0.392 -2.933
H19 1.739 2.479 -1.668
C20 0.297 1.302 1.715
O21 -0.454 -1.579 -1.314
H22 1.215 -1.698 0.383
C23 0.842 0.360 0.841
H24 -0.157 3.378 2.058
C25 -1.596 -1.768 -0.574

Bonds of each atom but hydrogen, with their lengths:
C1: C2 1.481, H13 1.081, C25 1.333
C2: C1 1.481, O5 1.217, C10 1.514
C3: F9 1.330, F12 1.317, F18 1.329, O21 1.356
C4: C6 1.387, Cl8 1.731, C14 1.389
O5: C2 1.217
C6: C4 1.387, C16 1.390, H19 1.082
Cl8: C4 1.731
F9: C3 1.330
C10: C2 1.514, H7 1.090, H22 1.088, C23 1.512
F12: C3 1.317
C14: C4 1.389, C20 1.389, H24 1.079
C16: C6 1.390, H11 1.080, C23 1.393
F18: C3 1.329
C20: C14 1.389, H17 1.082, C23 1.396
O21: C3 1.356, C25 1.374
C23: C10 1.512, C16 1.393, C20 1.396
C25: C1 1.333, H15 1.081, O21 1.374

Double bonds: C1=C25, C2=O5
Aromatic bonds: C4:C6, C4:C14, C6:C16, C14:C20, C16:C23, C20:C23

SMILES: O=C(/C=C\OC(F)(F)F)Cc1ccc(Cl)cc1

Atoms in the order of the SMILES: O5, C2, C1, C25, O21, C3, F18, F9, F12, C10, C23, C16, C6, C4, Cl8, C14, C20

Positions:
H1 0.716 -1.292 1.455
H2 0.534 2.725 -0.043
O3 -1.556 -1.577 -2.979
H4 3.010 0.289 3.723
C5 0.740 0.773 0.831
H6 -1.065 1.996 -1.767
H7 -0.874 -2.000 -0.269
H8 1.423 -0.458 3.486
H9 2.764 -0.815 2.361
C10 -0.571 -0.963 -0.216
H11 -2.969 -0.900 -1.729
C12 2.295 -0.052 2.979
H13 -0.702 -1.307 -3.321
S14 1.876 1.403 2.014
C15 0.223 1.690 -0.088
C16 -0.678 1.274 -1.059
C17 -2.062 -0.509 -2.189
C18 -1.090 -0.054 -1.135
H19 -2.346 0.341 -2.816
C20 0.335 -0.562 0.758

Bonds of each atom but hydrogen, with their lengths:
O3: H13 0.959, C17 1.422
C5: S14 1.757, C15 1.397, C20 1.397
C10: H7 1.082, C18 1.393, C20 1.389
C12: H4 1.087, H8 1.087, H9 1.088, S14 1.795
S14: C5 1.757, C12 1.795
C15: H2 1.082, C5 1.397, C16 1.388
C16: H6 1.083, C15 1.388, C18 1.393
C17: O3 1.422, H11 1.090, C18 1.504, H19 1.094
C18: C10 1.393, C16 1.393, C17 1.504
C20: H1 1.079, C5 1.397, C10 1.389

Aromatic bonds: C5:C15, C5:C20, C10:C18, C10:C20, C15:C16, C16:C18

SMILES: CSc1ccc(CO)cc1

Atoms in the order of the SMILES: C12, S14, C5, C20, C10, C18, C17, O3, C16, C15

Positions:
S1 0.055 2.167 -1.891
H2 0.759 -2.824 3.672
N3 0.940 -1.846 3.535
S4 1.468 2.202 0.860
H5 -2.052 0.237 -4.104
N6 0.998 -0.082 2.060
O7 -0.184 -1.988 1.572
H8 -1.555 -1.070 -1.868
C9 -0.842 1.846 -3.321
H10 -0.871 2.588 -4.100
N11 0.009 0.126 -0.004
C12 -1.444 0.621 -3.300
C13 -1.181 -0.084 -2.099
C14 0.777 0.702 0.924
C15 -0.381 0.629 -1.243
H16 1.549 0.401 2.750
H17 -0.328 -0.806 0.237
C18 0.541 -1.356 2.325
H19 1.744 -1.466 3.996

Bonds of each atom but hydrogen, with their lengths:
S1: C9 1.718, C15 1.725
N3: H2 1.004, C18 1.365, H19 1.002
S4: C14 1.653
N6: C14 1.398, H16 1.006, C18 1.379
O7: C18 1.221
C9: S1 1.718, H10 1.076, C12 1.365
N11: C14 1.335, C15 1.393, H17 1.020
C12: H5 1.079, C9 1.365, C13 1.417
C13: H8 1.080, C12 1.417, C15 1.372
C14: S4 1.653, N6 1.398, N11 1.335
C15: S1 1.725, N11 1.393, C13 1.372
C18: N3 1.365, N6 1.379, O7 1.221

Double bonds: S4=C14, O7=C18
Aromatic bonds: S1:C9, S1:C15, C9:C12, C12:C13, C13:C15

SMILES: NC(=O)NC(=S)Nc1cccs1

Atoms in the order of the SMILES: N3, C18, O7, N6, C14, S4, N11, C15, C13, C12, C9, S1